## Computed bond dissociation enthalpy by substituent (gas phase, 298.15 K, machine-learned potential, ±1.9 kJ/mol)

substituent: molecule, product, bond dissociation enthalpy (kJ/mol)
- 4-chlorophenyl: S=C(Cc1ccc(Cl)cc1)OCCl, S=[C]OCCl + [CH2]c1ccc(Cl)cc1, 326.6
- cyano: N#CCC(=S)OCCl, [CH2]C#N + S=[C]OCCl, 333.8
- mercapto: S=C(CS)OCCl, S=[C]OCCl + [CH2]S, 349.0
- dihydroxyboryl: OB(O)CC(=S)OCCl, [CH2]B(O)O + S=[C]OCCl, 377.4
- H: CC(=S)OCCl, [CH3] + S=[C]OCCl, 383.2